**Geometry of C=C[C@H](S/C=C/B(O)O)c1ccc(Cl)cc1, C11H12BClO2S (calculated, isolated molecules, Å, at the energy minimum)**

Rotational constants (GHz): 0.416, 0.265, 0.177

28
C=C[C@H](S/C=C/B(O)O)c1ccc(Cl)cc1 C11H12BClO2S
H -0.88 0.35 3.84
H -2.22 2.97 -4.30
C 0.39 -1.63 -0.19
C 0.58 -0.63 0.92
O -2.56 2.59 -1.18
O -2.58 3.18 -3.44
C -0.34 -0.57 1.97
B -2.11 2.36 -2.44
C -1.12 1.20 -2.70
H -0.59 -2.10 -0.08
H -1.20 -1.23 1.96
C 1.18 -3.99 -0.16
C 1.45 -2.69 -0.17
H 2.71 1.79 2.02
H 2.47 -2.34 -0.17
H 0.16 -4.36 -0.17
H -1.03 0.64 -0.67
C 0.94 1.15 3.03
Cl 1.17 2.25 4.35
H 2.38 0.22 0.12
H -3.16 3.34 -1.15
S 0.45 -0.86 -1.85
C -0.69 0.44 -1.68
C 1.87 1.12 2.00
H 1.97 -4.73 -0.15
C -0.16 0.31 3.03
C 1.68 0.23 0.95
H -0.76 0.98 -3.70